# Geometry and vibrations (computed, isolated molecules, Å, at the energy minimum)

## COC(=O)CC(C)(C)C#C/C(=N/O)[C@@]1(P(C)C)CN1, C13H21N2O3P

40
COC(=O)CC(C)(C)C#C/C(=N/O)[C@@]1(P(C)C)CN1 C13H21N2O3P
H -0.9966 3.0251 1.0177
O 2.3384 1.9418 -0.7698
C 3.0714 -2.4206 0.3045
C -3.3101 1.5945 -0.3881
C 1.0171 -1.1012 0.1116
H -0.4585 1.5869 0.1298
H 2.9314 -1.0418 -1.9181
P -2.6283 1.2731 1.2827
C 2.4790 -1.0120 0.2006
H 2.4762 0.8131 1.3838
C 3.0278 -0.3502 -1.0843
C -0.9336 1.9371 1.0451
H -3.8823 -1.8798 -1.7229
H -1.9203 -0.4025 3.2334
H 2.4488 -0.6844 2.3339
C 2.8563 -0.2031 1.4461
C -3.2248 -1.3911 2.0142
C -0.1879 -1.1430 0.0341
H -3.3837 -2.4053 1.6802
H -2.6772 1.1833 -1.1754
H -0.3046 1.6576 1.8897
H 1.5552 2.8267 -3.0799
C -1.6155 -1.1186 0.0431
C 0.8842 1.9830 -2.9403
C -2.3061 -0.5335 1.2288
H 0.3836 1.7295 -3.8673
H -4.3051 1.1639 -0.4720
N -2.2034 -1.5752 -1.0091
H 0.1601 2.2301 -2.1677
H -4.0637 -0.9099 2.4995
H 2.7159 -2.9120 1.2087
O 1.6236 0.8146 -2.5715
H 4.0833 -0.1234 -0.9281
C 2.3151 0.9314 -1.4283
H -3.3840 2.6744 -0.5166
N -1.8741 -1.1207 2.5152
H 4.1596 -2.3600 0.3460
H 2.7855 -3.0271 -0.5534
H 3.9426 -0.1617 1.5381
O -3.5954 -1.4891 -0.8941

Frequencies (harmonic, cm-1): 6, 21, 30, 44, 49, 56, 92, 119, 131, 137, 156, 162, 182, 196, 216, 224, 233, 243, 249, 257, 268, 283, 294, 314, 316, 332, 347, 387, 403, 430, 456, 482, 495, 539, 558, 601, 640, 661, 694, 729, 740, 784, 826, 833, 870, 883, 897, 910, 922, 934, 950, 965, 969, 981, 984, 1009, 1047, 1064, 1070, 1129, 1148, 1184, 1192, 1218, 1222, 1238, 1253, 1270, 1283, 1317, 1319, 1332, 1374, 1376, 1402, 1410, 1423, 1458, 1465, 1471, 1472, 1476, 1483, 1492, 1494, 1495, 1506, 1506, 1506, 1518, 1640, 1788, 2297, 3030, 3035, 3036, 3039, 3062, 3063, 3114, 3115, 3118, 3122, 3128, 3129, 3130, 3131, 3142, 3144, 3148, 3180, 3230, 3470, 3834
Zero-point energy: 863 kJ/mol
Entropy at 298.15 K (vibrations below 60 cm^-1 counted as 60): 658.5 J/(mol K)
Rotational constants (GHz): 0.469, 0.233, 0.207

## N#CCPCC#N, C4H5N2P

12
N#CCPCC#N C4H5N2P
C -1.7906 -0.4201 0.8114
C 0.4306 0.5538 -1.2730
P 0.3720 -1.1953 -0.6354
H -0.5869 0.8521 -1.5264
C 0.9947 1.4907 -0.3149
H 1.6949 -1.2231 -0.1437
H 1.0174 0.5585 -2.1901
N -2.8620 -0.0523 0.5780
H 0.1255 -0.0964 1.5769
C -0.4178 -0.8586 1.0192
H -0.4148 -1.7848 1.5920
N 1.4371 2.1755 0.5060

Frequencies (harmonic, cm-1): 43, 93, 140, 180, 274, 358, 368, 474, 493, 660, 696, 732, 836, 880, 942, 967, 986, 1186, 1208, 1238, 1250, 1450, 1460, 2289, 2293, 2418, 3066, 3071, 3125, 3126
Zero-point energy: 217 kJ/mol
Entropy at 298.15 K (vibrations below 60 cm^-1 counted as 60): 370.7 J/(mol K)
Rotational constants (GHz): 2.874, 1.649, 1.294

## COC(=O)CCN, C4H9NO2

16
COC(=O)CCN C4H9NO2
H -1.9189 2.0336 0.8210
H -1.3503 -0.6767 1.7102
H -2.3795 0.3847 2.3856
N -1.4996 0.3068 1.8951
C 2.1637 -1.3781 -1.3205
C -0.1837 1.1138 0.0054
H 1.5374 -1.8758 -2.0560
O 1.5802 -0.1303 -0.9303
H -0.1884 1.7470 -0.8832
H 2.2785 -2.0258 -0.4552
O -0.2249 -1.2841 -0.2707
H -2.2505 0.5667 -0.0980
H 3.1297 -1.1285 -1.7435
C -1.5651 1.0223 0.6242
C 0.3537 -0.2325 -0.3969
H 0.5178 1.5568 0.7128

Frequencies (harmonic, cm-1): 45, 132, 160, 177, 212, 302, 327, 378, 490, 593, 673, 852, 875, 914, 952, 1040, 1078, 1128, 1181, 1186, 1218, 1239, 1259, 1356, 1406, 1437, 1456, 1482, 1497, 1509, 1510, 1659, 1788, 3006, 3058, 3066, 3089, 3108, 3147, 3180, 3511, 3596
Zero-point energy: 361 kJ/mol
Entropy at 298.15 K (vibrations below 60 cm^-1 counted as 60): 368.4 J/(mol K)
Rotational constants (GHz): 6.730, 1.474, 1.317

## C(=N/c1ccccc1)/[C@@]12NCO[C@@H]1[C@@H]1CCC[C@H]1N2, C15H19N3O

38
C(=N/c1ccccc1)/[C@@]12NCO[C@@H]1[C@@H]1CCC[C@H]1N2 C15H19N3O
C -1.7973 0.0905 1.7950
H -0.5858 0.6907 3.5338
H 1.2107 1.2882 -0.5636
N 0.2816 1.6197 -0.7932
C -1.0916 1.1599 2.6918
H 3.2336 0.3396 -0.6189
O -2.6119 0.0938 -1.1531
H 0.9418 1.5205 1.9469
H -1.4791 2.0872 0.2060
H -1.8774 -0.8734 2.2932
H -1.1464 -1.3607 -1.0962
H 3.7265 -0.4162 1.6831
N -1.3200 1.3753 -2.5613
H -1.4545 2.2931 -2.1567
C 1.3049 -2.4442 -0.5367
H -2.8006 0.4154 1.5215
H 0.6498 -3.0188 -1.1766
C 3.0385 -0.9814 1.0700
H 0.5199 0.2171 -3.6720
H -2.4895 -0.2303 -3.1837
C 1.5937 -2.8738 0.7523
C -0.5512 1.5407 0.4087
H -0.0468 2.9849 1.9853
H 2.6713 -2.4761 2.5696
C 1.8550 -1.2548 -1.0161
C 2.7553 -0.5452 -0.2192
C 0.6489 -0.0324 -2.6215
C -1.2904 -0.3090 -0.8416
C 2.4496 -2.1391 1.5675
C -0.0652 1.9146 1.7914
C -0.3546 0.6637 -1.7142
N 1.5884 -0.8405 -2.3367
C -2.5350 0.6058 -2.4785
H 1.1481 -3.7875 1.1200
H -3.4160 1.2089 -2.6761
H 0.0239 -0.4530 0.8063
C -0.9061 0.0739 0.5673
H -1.8220 1.8527 3.1061

Frequencies (harmonic, cm-1): 33, 53, 85, 94, 112, 122, 145, 189, 213, 244, 281, 316, 368, 381, 416, 452, 474, 512, 538, 555, 598, 614, 629, 635, 695, 705, 716, 746, 767, 783, 806, 817, 821, 855, 859, 862, 893, 915, 921, 927, 971, 986, 993, 1001, 1001, 1005, 1015, 1043, 1045, 1068, 1096, 1100, 1114, 1149, 1153, 1164, 1171, 1176, 1188, 1192, 1204, 1220, 1238, 1262, 1267, 1272, 1287, 1309, 1310, 1316, 1329, 1350, 1353, 1375, 1389, 1397, 1403, 1411, 1448, 1478, 1482, 1492, 1506, 1521, 1522, 1534, 1623, 1644, 1712, 3008, 3012, 3034, 3043, 3059, 3062, 3071, 3100, 3113, 3123, 3126, 3140, 3175, 3184, 3192, 3199, 3210, 3528, 3537
Zero-point energy: 857 kJ/mol
Entropy at 298.15 K (vibrations below 60 cm^-1 counted as 60): 513.9 J/(mol K)
Rotational constants (GHz): 0.548, 0.387, 0.295

## C[C@@H]1CC[C@@H](N)[C@@H]1Cc1ncccc1C(=O)Nc1ccnnc1, C17H21N5O

44
C[C@@H]1CC[C@@H](N)[C@@H]1Cc1ncccc1C(=O)Nc1ccnnc1 C17H21N5O
H 2.1670 -1.9805 0.8084
H 0.2351 1.6084 3.4298
C -0.0041 3.7948 0.8861
H -0.4310 3.9838 -0.0829
H 0.5093 0.1401 -0.5511
C 3.0106 -0.6480 -0.6682
C 0.6773 -0.9171 -0.3118
H 2.7907 -0.2580 2.1970
C 0.9599 -1.6483 -1.6413
H 2.9843 -2.3466 -2.0211
C -3.5678 0.2607 -0.9911
O -1.6767 2.3424 -0.8916
H 2.9958 0.4325 -0.8360
H 0.3586 -1.2037 -2.4357
N 1.3861 4.5638 2.7099
N 1.9936 -0.0784 1.6003
H 1.2114 -3.6343 -0.7974
H 0.9748 -3.6042 -2.5392
C -2.3378 0.1377 -0.3471
H -4.2806 -3.0220 -1.1700
C -0.2407 2.6214 1.5771
H -0.4209 -2.5090 0.6468
C -1.6363 1.4359 -0.0815
H 2.0831 0.8848 1.2946
C 2.4723 -1.3913 -1.8997
H -1.0219 0.7444 1.7340
C -0.4892 -1.4296 0.5251
C 0.6610 -3.1429 -1.6028
C -4.2968 -0.8744 -1.2947
H -5.2584 -0.8140 -1.7816
C 0.3700 2.5049 2.8372
H 4.0323 -0.9251 -0.4113
H -0.3884 -1.0098 1.5288
H 2.6388 -0.8249 -2.8142
C 2.0069 -0.9621 0.4402
H -0.3999 -3.3456 -1.4617
C -3.7482 -2.1038 -0.9573
N -1.0122 1.5514 1.1340
C -1.8466 -1.1505 -0.0667
C 0.8233 4.7235 1.5181
N 1.1464 3.4286 3.3761
N -2.5569 -2.2456 -0.3770
H -3.9266 1.2486 -1.2425
H 1.0523 5.6620 1.0322

Frequencies (harmonic, cm-1): 21, 29, 40, 43, 58, 68, 83, 89, 136, 139, 179, 201, 232, 246, 265, 274, 292, 313, 346, 367, 386, 389, 406, 433, 444, 462, 517, 534, 553, 566, 584, 602, 615, 639, 672, 687, 741, 758, 759, 796, 817, 834, 842, 877, 877, 883, 902, 908, 919, 924, 967, 982, 995, 1000, 1005, 1006, 1013, 1016, 1060, 1066, 1080, 1095, 1105, 1112, 1121, 1141, 1154, 1157, 1177, 1192, 1202, 1219, 1224, 1248, 1257, 1284, 1296, 1302, 1311, 1317, 1328, 1334, 1338, 1350, 1351, 1381, 1382, 1402, 1417, 1431, 1467, 1480, 1486, 1492, 1504, 1508, 1512, 1525, 1551, 1607, 1616, 1631, 1635, 1657, 1739, 2999, 3021, 3025, 3034, 3042, 3051, 3054, 3093, 3097, 3107, 3112, 3119, 3172, 3175, 3192, 3201, 3216, 3264, 3480, 3571, 3625
Zero-point energy: 967 kJ/mol
Entropy at 298.15 K (vibrations below 60 cm^-1 counted as 60): 621.2 J/(mol K)
Rotational constants (GHz): 0.348, 0.208, 0.150

## C[C@@H]1CC[C@H](N)[C@H]1Cc1ncccc1C(=O)Nc1ccnnc1, C17H21N5O

44
C[C@@H]1CC[C@H](N)[C@H]1Cc1ncccc1C(=O)Nc1ccnnc1 C17H21N5O
H -1.4654 -1.8755 4.0586
N 3.8586 1.7375 -3.0745
C 2.2231 -1.3536 0.2899
C 0.6434 -1.9124 3.6276
H -0.0334 -1.0110 -1.0159
H 2.3831 2.0720 -1.7142
C -0.2336 -1.3082 1.0909
H -1.7397 0.5035 -1.4299
H 4.2042 -1.8103 -1.6435
C 1.1421 -1.4343 1.3293
H -4.0403 1.8746 -0.7579
C -1.1017 1.4566 0.3672
C -0.6989 -1.7578 3.3026
H -5.0391 -0.6853 -0.2052
H -3.0336 -0.1890 1.2101
N 0.1829 1.8960 -0.1866
C -3.0959 0.1716 0.1823
C -3.5403 1.6445 0.1848
N 2.2336 -0.2220 -0.4753
H -3.7066 -1.7748 -0.5610
H 0.0260 2.2542 -1.1242
H 0.5367 2.6795 0.3515
H -4.2548 1.8461 0.9812
C 3.0849 1.3347 -2.0808
C -0.8237 -1.0398 -0.2694
C 4.8560 -0.3194 -3.0676
C 4.0757 -0.8117 -2.0223
O 3.0529 -2.2417 0.2042
C 3.1330 0.0561 -1.4998
H 2.6283 -1.9115 2.7922
N -1.1314 -1.4818 2.0751
C -1.6663 0.2424 -0.3638
N 4.7651 0.8999 -3.5872
H 5.6089 -0.9484 -3.5225
H -2.2481 3.1248 1.1967
C 1.5719 -1.7665 2.6143
H -1.4596 -1.8906 -0.5232
C -4.0254 -0.7334 -0.6032
C -2.2481 2.4791 0.3193
H -0.9165 1.1687 1.4049
H -2.1126 3.1230 -0.5522
H -4.0632 -0.4294 -1.6515
H 0.9413 -2.1552 4.6365
H 1.5265 0.4988 -0.2874

Frequencies (harmonic, cm-1): 27, 29, 41, 54, 60, 82, 84, 106, 111, 137, 172, 206, 219, 228, 255, 265, 296, 341, 345, 356, 361, 388, 405, 429, 452, 476, 501, 528, 535, 556, 605, 610, 656, 678, 684, 743, 761, 764, 795, 820, 828, 841, 873, 877, 892, 908, 909, 922, 937, 945, 950, 978, 999, 1000, 1005, 1010, 1014, 1051, 1062, 1065, 1079, 1100, 1110, 1113, 1126, 1147, 1151, 1161, 1181, 1201, 1211, 1228, 1237, 1266, 1275, 1289, 1296, 1302, 1307, 1319, 1325, 1345, 1352, 1354, 1370, 1382, 1389, 1406, 1418, 1439, 1471, 1482, 1485, 1492, 1495, 1502, 1510, 1515, 1578, 1611, 1621, 1634, 1651, 1663, 1736, 2966, 3024, 3033, 3047, 3049, 3054, 3068, 3088, 3099, 3108, 3110, 3118, 3169, 3186, 3190, 3197, 3215, 3233, 3262, 3459, 3543
Zero-point energy: 968 kJ/mol
Entropy at 298.15 K (vibrations below 60 cm^-1 counted as 60): 620.6 J/(mol K)
Rotational constants (GHz): 0.373, 0.177, 0.135